## Computed enthalpies of homolysis of O=C1CC(Cl)CCN1Br (gas phase, 298.15 K, machine-learned potential, ±2 kJ/mol)

bond: radicals formed, enthalpy of homolysis (kJ/mol)
Br-N: O=C1CC(Cl)CC[N]1 + [Br] (bromine atom), 226
C-Cl: O=C1C[CH]CCN1Br + [Cl] (chlorine atom), 353
C-H: O=C1CC(Cl)C[CH]N1Br + [H] (hydrogen atom), 390
C-H: O=C1[CH]C(Cl)CCN1Br + [H] (hydrogen atom), 396
C-H: O=C1C[C](Cl)CCN1Br + [H] (hydrogen atom), 406
C-H: O=C1CC(Cl)[CH]CN1Br + [H] (hydrogen atom), 417